Enthalpies of homolysis (calculated, gas phase, 298.15 K, from a machine-learned potential, ±0.5 kcal/mol):

OCc1cc2cccc(Cc3ccccc3)c2[nH]1

bond	radicals formed	enthalpy of homolysis (kcal/mol)
C-H	OCc1[c]c2cccc(Cc3ccccc3)c2[nH]1 + hydrogen atom ([H])	119.7
C-H	OCc1cc2[c]ccc(Cc3ccccc3)c2[nH]1 + hydrogen atom ([H])	113.1
C-H	OCc1cc2cc[c]c(Cc3ccccc3)c2[nH]1 + hydrogen atom ([H])	112.9
C-H	OCc1cc2cccc(Cc3cc[c]cc3)c2[nH]1 + hydrogen atom ([H])	112.9
C-H	OCc1cc2c[c]cc(Cc3ccccc3)c2[nH]1 + hydrogen atom ([H])	112.9
C-H	OCc1cc2cccc(Cc3[c]cccc3)c2[nH]1 + hydrogen atom ([H])	112.8
C-H	OCc1cc2cccc(Cc3c[c]ccc3)c2[nH]1 + hydrogen atom ([H])	112.4
C-C	[CH2]O + [c]1cc2cccc(Cc3ccccc3)c2[nH]1	107.8
O-H	[O]Cc1cc2cccc(Cc3ccccc3)c2[nH]1 + hydrogen atom ([H])	105.7
C-C	OCc1cc2ccc[c]c2[nH]1 + benzyl radical ([CH2]c1ccccc1)	93.9
N-H	OCC1=Cc2cccc(Cc3ccccc3)c2[N]1 + hydrogen atom ([H])	92.7
C-C	[CH2]c1cccc2cc(CO)[nH]c12 + phenyl radical ([c]1ccccc1)	91.5
C-H	OCc1cc2cccc([CH]c3ccccc3)c2[nH]1 + hydrogen atom ([H])	84.9
C-H	O[CH]c1cc2cccc(Cc3ccccc3)c2[nH]1 + hydrogen atom ([H])	83.0
C-O	hydroxyl radical ([OH]) + [CH2]c1cc2cccc(Cc3ccccc3)c2[nH]1	79.3

COC(=O)CCCCCS(C)(=O)=O

bond	radicals formed	enthalpy of homolysis (kcal/mol)
C-H	[CH2]S(=O)(=O)CCCCCC(=O)OC + hydrogen atom ([H])	104.6
C-O	methoxy radical (C[O]) + CS(=O)(=O)CCCCC[C]=O	102.4
C-H	[CH2]OC(=O)CCCCCS(C)(=O)=O + hydrogen atom ([H])	101.4
C-H	COC(=O)CCCC[CH]S(C)(=O)=O + hydrogen atom ([H])	100.7
C-H	COC(=O)C[CH]CCCS(C)(=O)=O + hydrogen atom ([H])	99.0
C-H	COC(=O)CC[CH]CCS(C)(=O)=O + hydrogen atom ([H])	98.8
C-H	COC(=O)CCC[CH]CS(C)(=O)=O + hydrogen atom ([H])	97.1
C-C	CO[C]=O + [CH2]CCCCS(C)(=O)=O	96.2
C-C	[CH2]CCCC(=O)OC + [CH2]S(C)(=O)=O	94.8
C-H	COC(=O)[CH]CCCCS(C)(=O)=O + hydrogen atom ([H])	94.0
C-C	[CH2]CC(=O)OC + [CH2]CCS(C)(=O)=O	91.9
C-C	[CH2]CCC(=O)OC + [CH2]CS(C)(=O)=O	91.0
C-O	methyl radical ([CH3]) + CS(=O)(=O)CCCCCC([O])=O	90.0
C-C	[CH2]C(=O)OC + [CH2]CCCS(C)(=O)=O	88.4
C-S	[CH2]CCCCC(=O)OC + C[S](=O)=O	74.5
C-S	COC(=O)CCCCC[S](=O)=O + methyl radical ([CH3])	72.4

CN(C)C1CC1C=CCF

bond	radicals formed	enthalpy of homolysis (kcal/mol)
C-C	CN(C)C1[CH]C1 + [CH]=CCF	113.0
C-H	CN(C)C1CC1C=[C]CF + hydrogen atom ([H])	110.6
C-H	CN(C)C1[CH]C1C=CCF + hydrogen atom ([H])	109.1
C-H	CN(C)C1CC1[C]=CCF + hydrogen atom ([H])	108.1
C-C	[CH]=CC1CC1N(C)C + [CH2]F	103.7
C-H	CN(C)[C]1CC1C=CCF + hydrogen atom ([H])	98.0
C-H	CN(C)C1C[C]1C=CCF + hydrogen atom ([H])	97.2
C-F	[CH2]C=CC1CC1N(C)C + fluorine atom ([F])	96.9
C-H	[CH2]N(C)C1CC1C=CCF + hydrogen atom ([H])	93.5
C-N	C[N]C + FCC=CC1[CH]C1	90.9
C-H	CN(C)C1CC1C=C[CH]F + hydrogen atom ([H])	84.1
C-N	methyl radical ([CH3]) + C[N]C1CC1C=CCF	77.1

O=CN1CCCC1=O

bond	radicals formed	enthalpy of homolysis (kcal/mol)
C-N	formyl radical ([CH]=O) + O=C1CCC[N]1	101.1
C-H	O=CN1C[CH]CC1=O + hydrogen atom ([H])	98.2
C-H	O=[C]N1CCCC1=O + hydrogen atom ([H])	97.2
C-H	O=CN1[CH]CCC1=O + hydrogen atom ([H])	94.8
C-H	O=CN1CC[CH]C1=O + hydrogen atom ([H])	94.1